**Bond dissociation enthalpies (computed, gas phase, 298.15 K, some bonds left out, machine-learned potential, ±0.4 kcal/mol)**

C#CC(NC(N)=O)C(=O)O

| bond | radicals formed | bond dissociation enthalpy (kcal/mol) |
| --- | --- | --- |
| C-C | C#C[CH]NC(N)=O + O=[C]O | 72.3 |
| C-N | C#C[CH]C(=O)O + [NH]C(N)=O | 74.9 |
| C-H | C#C[C](NC(N)=O)C(=O)O + hydrogen atom, [H] | 75.2 |
| C-N | C#CC([NH])C(=O)O + N[C]=O | 96.2 |
| C-N | C#CC(N[C]=O)C(=O)O + amino radical, [NH2] | 99.0 |
| C-C | [C]#C + NC(=O)N[CH]C(=O)O | 103.1 |
| N-H | C#CC([N]C(N)=O)C(=O)O + hydrogen atom, [H] | 105.5 |
| N-H | C#CC(NC([NH])=O)C(=O)O + hydrogen atom, [H] | 109.2 |
| C-O | C#CC([C]=O)NC(N)=O + hydroxyl radical, [OH] | 109.5 |
| C-H | [C]#CC(NC(N)=O)C(=O)O + hydrogen atom, [H] | 133.9 |

NC=CC=CC=O

| bond | radicals formed | bond dissociation enthalpy (kcal/mol) |
| --- | --- | --- |
| N-H | [NH]C=CC=CC=O + hydrogen atom, [H] | 83.2 |
| C-H | NC=CC=C[C]=O + hydrogen atom, [H] | 89.9 |
| C-C | [CH]=CC=CN + formyl radical, [CH]=O | 101.2 |
| C-H | NC=C[C]=CC=O + hydrogen atom, [H] | 101.5 |
| C-H | NC=[C]C=CC=O + hydrogen atom, [H] | 104.9 |
| C-N | amino radical, [NH2] + [CH]=CC=CC=O | 106.0 |
| C-H | N[C]=CC=CC=O + hydrogen atom, [H] | 108.2 |
| C-H | NC=CC=[C]C=O + hydrogen atom, [H] | 113.4 |
| C-C | [CH]=CN + [CH]=CC=O | 122.5 |

2-chloropyridine, Clc1ccccn1

| bond | radicals formed | bond dissociation enthalpy (kcal/mol) |
| --- | --- | --- |
| C-Cl | chlorine atom, [Cl] + [c]1ccccn1 | 92.8 |
| C-H | Clc1ccc[c]n1 + hydrogen atom, [H] | 108.3 |
| C-H | Clc1c[c]ccn1 + hydrogen atom, [H] | 112.5 |
| C-H | Clc1cc[c]cn1 + hydrogen atom, [H] | 114.3 |
| C-H | Clc1[c]cccn1 + hydrogen atom, [H] | 114.5 |

CC(C)C1NCCS1

| bond | radicals formed | bond dissociation enthalpy (kcal/mol) |
| --- | --- | --- |
| C-C | isopropyl radical, C[CH]C + [CH]1NCCS1 | 80.9 |
| C-C | methyl radical, [CH3] + C[CH]C1NCCS1 | 87.9 |
| C-H | CC(C)[C]1NCCS1 + hydrogen atom, [H] | 90.5 |
| C-H | CC(C)C1NC[CH]S1 + hydrogen atom, [H] | 91.5 |
| N-H | CC(C)C1[N]CCS1 + hydrogen atom, [H] | 94.4 |
| C-H | CC(C)C1N[CH]CS1 + hydrogen atom, [H] | 94.5 |
| C-H | C[C](C)C1NCCS1 + hydrogen atom, [H] | 96.2 |
| C-H | [CH2]C(C)C1NCCS1 + hydrogen atom, [H] | 101.6 |